## Bond dissociation enthalpy by substituent (computed, isolated molecules, 298.15 K, ±0.019 eV)

substituent	molecule	product	bond dissociation enthalpy (eV)
amino	Nc1ccccn1	Nc1cc[c]cn1 + [H]	4.966
cyclopropyl	c1ccc(C2CC2)nc1	[c]1ccc(C2CC2)nc1 + [H]	4.856
bromo	Brc1ccccn1	Brc1cc[c]cn1 + [H]	4.949
acetyl	CC(=O)c1ccccn1	CC(=O)c1cc[c]cn1 + [H]	4.924
H	c1ccncc1	[c]1cccnc1 + [H]	4.905
trifluoromethyl	FC(F)(F)c1ccccn1	FC(F)(F)c1cc[c]cn1 + [H]	4.938
methoxycarbonyl	COC(=O)c1ccccn1	COC(=O)c1cc[c]cn1 + [H]	4.921
nitro	O=[N+]([O-])c1ccccn1	O=[N+]([O-])c1cc[c]cn1 + [H]	4.959